# Reaction enthalpies from bond strengths (calculated, gas phase, 298.15 K, bond dissociation enthalpies in kJ/mol, ±2 kJ/mol)

isopropenylcyclopropane, C=C(C)C1CC1 + hydrogen peroxide, OO -> C=C(CO)C1CC1 + water, O; broken C-H in isopropenylcyclopropane, C=C(C)C1CC1 373.4, O-O in hydrogen peroxide, OO 209.5; formed C-O in C=C(CO)C1CC1 339.4, H-O in water, O 496.4; ΔH 582.9 - 835.8 = -252.9 kJ/mol

ClCNc1nn[nH]n1 + ammonia, N -> Nc1nn[nH]n1 + NCCl; broken C-N in ClCNc1nn[nH]n1 476.4, N-H in ammonia, N 448.6; formed C-N in Nc1nn[nH]n1 486.4, N-H in NCCl 434.5; ΔH 925.0 - 920.9 = 4.1 kJ/mol

CC(=O)C(Br)CCB(O)O + hydrogen chloride, Cl -> OB(O)CCC(Cl)Br + acetaldehyde, CC=O; broken C-C in CC(=O)C(Br)CCB(O)O 338.0, Cl-H in hydrogen chloride, Cl 431.1; formed C-Cl in OB(O)CCC(Cl)Br 336.9, C-H in acetaldehyde, CC=O 372.9; ΔH 769.1 - 709.8 = 59.3 kJ/mol